Computed vibrations of CC(C)/C=C/C=C\C=C/P(C)C, C11H19P (gas phase, harmonic):

Frequencies (harmonic, cm-1): 16, 35, 36, 61, 108, 124, 167, 182, 186, 207, 218, 228, 235, 270, 278, 323, 329, 414, 420, 457, 516, 533, 683, 701, 722, 731, 734, 817, 832, 864, 871, 891, 924, 931, 966, 968, 968, 975, 997, 1014, 1020, 1122, 1133, 1178, 1206, 1228, 1266, 1284, 1314, 1326, 1330, 1345, 1360, 1385, 1400, 1418, 1452, 1466, 1467, 1477, 1482, 1494, 1496, 1508, 1516, 1593, 1657, 1693, 3023, 3025, 3028, 3030, 3034, 3100, 3101, 3106, 3111, 3112, 3115, 3117, 3119, 3129, 3130, 3148, 3156, 3167, 3181
Zero-point energy: 708.7 kJ/mol
Entropy at 298.15 K (vibrations below 60 cm^-1 counted as 60): 528.1 J/(mol K)
Rotational constants (GHz): 2.639, 0.199, 0.195